## Calculated conformers of C/N=C(\CCC(C)=O)Oc1ccccc1 (isolated molecules, atoms numbered as in the SMILES, hydrogens last, ±0.4 kJ/mol)

| conformer | shape | energy above the lowest (kJ/mol) |
| --- | --- | --- |
| 1 | N2-C3-C4-C5 -157°; C3-C4-C5-C6 57°; C4-C5-C6-C7 -159°; N2-C3-O9-C10 11°; C3-O9-C10-C11 -110° | 0.00 |
| 2 | N2-C3-C4-C5 -108°; C3-C4-C5-C6 179°; C4-C5-C6-C7 176°; N2-C3-O9-C10 4°; C3-O9-C10-C11 78° | 5.85 |
| 3 | N2-C3-C4-C5 -100°; C3-C4-C5-C6 -179°; C4-C5-C6-C7 178°; N2-C3-O9-C10 2°; C3-O9-C10-C11 108° | 5.94 |